# Proton affinities (calculated, isolated molecules, 298.15 K, from a machine-learned potential, ±0.5 kcal/mol)

## CC(=O)Oc1ccc(CN)s1

ion formed: atom, proton affinity (kcal/mol)
CC(=O)Oc1ccc(C[NH3+])s1: N, 222.9
CC(=[OH+])Oc1ccc(CN)s1: O, 201.5

## CC(=O)Oc1ccc(CO)s1

CC(=[OH+])Oc1ccc(CO)s1: O, 198.8

## CC(=O)Oc1ccc(O)s1

CC(=[OH+])Oc1ccc(O)s1: O, 198.5
CC(=O)Oc1ccc([OH2+])s1: O, 178.5